# Calculated electron affinities of radicals (isolated molecules, 298.15 K, ±1.9 kJ/mol)

radical: anion; electron affinity (kJ/mol)
FC1CC1([S])SCBr: FC1CC1([S-])SCBr; 268.6